Tautomeric equilibria (computed, gas phase, 298.15 K, ±0.5 kcal/mol):

| tautomer A | tautomer B | ΔH (A to B) (kcal/mol) | ΔG (A to B) (kcal/mol) | B at equilibrium (%) |
| --- | --- | --- | --- | --- |
| CCCNC(=O)NCC(C)C | CCCN=C(O)NCC(C)C | 16.8 | 17.0 | <1 |
| CCCNC(=O)NCC(C)C | CCCNC(O)=NCC(C)C | 16.8 | 16.8 | <1 |
| CCCNC(=O)NCCN | CCCNC(O)=NCCN | 12.8 | 13.8 | <1 |
| CCCNC(=O)NCCN | CCCN=C(O)NCCN | 17.2 | 17.5 | <1 |
| CCCNC(=O)NCCc1ccccc1 | CCCNC(O)=NCCc1ccccc1 | 17.0 | 17.6 | <1 |
| CCCNC(=O)NCCc1ccccc1 | CCCN=C(O)NCCc1ccccc1 | 15.9 | 16.5 | <1 |